# Conformers, calculated (isolated molecules, atoms numbered as in the SMILES, hydrogens last, from a machine-learned potential, ±0.1 kcal/mol)

## CC(C)(C)CC(=N)OCCc1ccccc1

| conformer | shape | ΔE (kcal/mol) |
| --- | --- | --- |
| 1 | C1-C2-C5-C6 -62°; C2-C5-C6-N7 90°; C5-C6-O8-C9 175°; C6-O8-C9-C10 -169°; O8-C9-C10-C11 62° | 0.00 |
| 2 | C1-C2-C5-C6 175°; C2-C5-C6-N7 -100°; C5-C6-O8-C9 178°; C6-O8-C9-C10 75°; O8-C9-C10-C11 48° | 0.42 |
| 3 | C1-C2-C5-C6 177°; C2-C5-C6-N7 89°; C5-C6-O8-C9 178°; C6-O8-C9-C10 180°; O8-C9-C10-C11 -65° | 1.03 |
| 4 | C1-C2-C5-C6 59°; C2-C5-C6-N7 90°; C5-C6-O8-C9 178°; C6-O8-C9-C10 -179°; O8-C9-C10-C11 -179° | 1.16 |
| 5 | C1-C2-C5-C6 179°; C2-C5-C6-N7 93°; C5-C6-O8-C9 -179°; C6-O8-C9-C10 80°; O8-C9-C10-C11 56° | 1.31 |

## C=C[C@H]1C[C@@H](C(F)F)CN[C@H]1C#C[C@@H]1CCC[C@H]2COC[C@H]21

| conformer | shape | ΔE (kcal/mol) |
| --- | --- | --- |
| 1 | C1-C2-C3-C4 121°; C4-C5-C6-F7 -60°; C2 on C3 equatorial; C6 on C5 equatorial; C12 on C11 axial; C13 on C14 axial; C19 on C18 equatorial; C21 on C22 axial | 0.00 |
| 2 | C1-C2-C3-C4 0°; C4-C5-C6-F7 60°; C2 on C3 equatorial; C6 on C5 equatorial; C12 on C11 axial; C13 on C14 axial; C19 on C18 equatorial; C21 on C22 axial | 1.17 |
| 3 | C1-C2-C3-C4 -130°; C4-C5-C6-F7 -60°; C2 on C3 equatorial; C6 on C5 equatorial; C12 on C11 axial; C13 on C14 axial; C19 on C18 equatorial; C21 on C22 axial | 1.49 |
| 4 | C1-C2-C3-C4 120°; C4-C5-C6-F7 -179° | 2.67 |
| 5 | C1-C2-C3-C4 0°; C4-C5-C6-F7 -178° | 3.25 |

## OCCOCOCC1CC1

| conformer | shape | ΔE (kcal/mol) |
| --- | --- | --- |
| 1 | H11-O1-C2-C3 55°; O1-C2-C3-O4 -60°; C2-C3-O4-C5 173°; C3-O4-C5-O6 -63°; O4-C5-O6-C7 -66° | 0.00 |
| 2 | H11-O1-C2-C3 -54°; O1-C2-C3-O4 60°; C2-C3-O4-C5 -178°; C3-O4-C5-O6 63°; O4-C5-O6-C7 65° | 0.81 |
| 3 | H11-O1-C2-C3 -45°; O1-C2-C3-O4 57°; C2-C3-O4-C5 85°; C3-O4-C5-O6 67°; O4-C5-O6-C7 68° | 1.23 |
| 4 | H11-O1-C2-C3 -52°; O1-C2-C3-O4 60°; C2-C3-O4-C5 -172°; C3-O4-C5-O6 -65°; O4-C5-O6-C7 -71° | 1.67 |
| 5 | H11-O1-C2-C3 60°; O1-C2-C3-O4 -75°; C2-C3-O4-C5 86°; C3-O4-C5-O6 -86°; O4-C5-O6-C7 -170°; hydrogen bond O1-H···O6 1.86 Å | 1.76 |

## FC(F)(F)c1cc(Nc2cnno2)cc(NCc2ccco2)c1S

| conformer | shape | ΔE (kcal/mol) |
| --- | --- | --- |
| 1 | F1-C2-C5-C6 3°; C6-C7-N8-C9 -146°; C7-N8-C9-C10 4°; C14-C15-N16-C17 -15°; C15-N16-C17-C18 -60° | 0.00 |
| 2 | F1-C2-C5-C6 -124°; C6-C7-N8-C9 -175°; C7-N8-C9-C10 179°; C14-C15-N16-C17 15°; C15-N16-C17-C18 174° | 1.64 |
| 3 | F1-C2-C5-C6 122°; C6-C7-N8-C9 160°; C7-N8-C9-C10 -10°; C14-C15-N16-C17 -8°; C15-N16-C17-C18 -67° | 1.71 |
| 4 | F1-C2-C5-C6 5°; C6-C7-N8-C9 29°; C7-N8-C9-C10 3°; C14-C15-N16-C17 -17°; C15-N16-C17-C18 -170° | 1.92 |
| 5 | F1-C2-C5-C6 -5°; C6-C7-N8-C9 -153°; C7-N8-C9-C10 4°; C14-C15-N16-C17 13°; C15-N16-C17-C18 177° | 2.31 |